Bonds broken and formed, computed (isolated molecules, 298.15 K, bond dissociation enthalpies in kJ/mol, ±2 kJ/mol):

CN(C)c1ccc(O[N+](=O)[O-])cc1 + hydrogen chloride, Cl -> CN(CCl)c1ccc(O[N+](=O)[O-])cc1 + hydrogen, [H][H]: ΔH 48.8 kJ/mol
  broken: C-H in CN(C)c1ccc(O[N+](=O)[O-])cc1 378.3, Cl-H in hydrogen chloride, Cl 431.1
  formed: C-Cl in CN(CCl)c1ccc(O[N+](=O)[O-])cc1 325.2, H-H in hydrogen, [H][H] 435.4